## Computed conformers (isolated molecules, atoms numbered as in the SMILES, hydrogens last, machine-learned potential, ±0.1 kcal/mol)

### CC(=O)CC(=O)/C=C/CCc1ccccc1

conformer: shape | energy above the lowest (kcal/mol)
1: C1-C2-C4-C5 -54°; C2-C4-C5-O6 104°; C4-C5-C7-C8 -1°; C7-C8-C9-C10 -123°; C8-C9-C10-C11 58° | 0.00
2: C1-C2-C4-C5 -75°; C2-C4-C5-O6 94°; C4-C5-C7-C8 8°; C7-C8-C9-C10 120°; C8-C9-C10-C11 -63° | 1.57
3: C1-C2-C4-C5 78°; C2-C4-C5-O6 -94°; C4-C5-C7-C8 -6°; C7-C8-C9-C10 117°; C8-C9-C10-C11 178° | 1.71
4: C1-C2-C4-C5 76°; C2-C4-C5-O6 -96°; C4-C5-C7-C8 -5°; C7-C8-C9-C10 -1°; C8-C9-C10-C11 179° | 1.96
5: C1-C2-C4-C5 -85°; C2-C4-C5-O6 101°; C4-C5-C7-C8 -172°; C7-C8-C9-C10 -109°; C8-C9-C10-C11 61° | 2.50

### CC(=O)CC(=O)/C=C/CCl

1: C1-C2-C4-C5 81°; C2-C4-C5-O6 -93°; C4-C5-C7-C8 -8°; C7-C8-C9-Cl10 -120° | 0.00
2: C1-C2-C4-C5 -75°; C2-C4-C5-O6 98°; C4-C5-C7-C8 7°; C7-C8-C9-Cl10 -117° | 0.58